Calculated proton affinity by substituent (isolated molecules, 298.15 K, ±2 kJ/mol):

substituent,molecule,product,proton affinity (kJ/mol)
ethyl,CCN1CC(C2CC2)CC1=O,CCN1CC(C2CC2)CC1=[OH+],925.7
fluoro,O=C1CC(C2CC2)CN1F,[OH+]=C1CC(C2CC2)CN1F,866.1
methylsulfonyl,CS(=O)(=O)N1CC(C2CC2)CC1=O,CS(=O)(=O)N1CC(C2CC2)CC1=[OH+],882.6
mercapto,O=C1CC(C2CC2)CN1S,[OH+]=C1CC(C2CC2)CN1S,898.4
bromo,O=C1CC(C2CC2)CN1Br,[OH+]=C1CC(C2CC2)CN1Br,888.4